# Electron affinities of radicals, computed (isolated molecules, 298.15 K, machine-learned potential, ±0.6 kcal/mol)

| radical | anion | electron affinity (kcal/mol) |
| --- | --- | --- |
| CN(C)[C]1C(=O)NC(=O)C1C(N)=O | CN(C)[C-]1C(=O)NC(=O)C1C(N)=O | 38.9 |
| CN(C)C1C(=O)[N]C(=O)C1C(N)=O | CN(C)C1C(=O)[N-]C(=O)C1C(N)=O | 84.8 |
| CN(C)C1[C](C(N)=O)C(=O)NC1=O | CN(C)C1C(=O)NC(=O)[C-]1C(N)=O | 72.4 |
| CN(C)C1C(=O)NC(=O)C1C([NH])=O | CN(C)C1C(=O)NC(=O)C1C([NH-])=O | 79.1 |
| [CH2]C(=O)NCC=Cc1cccc(C(C)(C)C)c1 | [CH2-]C(=O)NCC=Cc1cccc(C(C)(C)C)c1 | 39.3 |
| CC(=O)[N]CC=Cc1cccc(C(C)(C)C)c1 | CC(=O)[N-]CC=Cc1cccc(C(C)(C)C)c1 | 69.8 |
| O=CC1=CC=C[N]1 | O=Cc1ccc[n-]1 | 68.1 |
| [CH2]C(=O)N1CC1C=C | C=CC1CN1C([CH2-])=O | 45.1 |